Computed conformers (gas phase, atoms numbered as in the SMILES, hydrogens last, from a machine-learned potential, ±0.004 eV)

**C[C@@H]1C[C@@H](C=O)C(=O)O1**

{"conformer": "1", "shape": "C3-C4-C5-O6 -4°", "energy_above_the_lowest_ev": 0.000}
{"conformer": "2", "shape": "C3-C4-C5-O6 -10°", "energy_above_the_lowest_ev": 0.031}

**C[C@@H]1C[C@H](C=O)C(=O)O1**

{"conformer": "1", "shape": "C3-C4-C5-O6 10°", "energy_above_the_lowest_ev": 0.000}
{"conformer": "2", "shape": "C3-C4-C5-O6 7°", "energy_above_the_lowest_ev": 0.010}

**CS(=O)(=O)/C(O)=C\C(=O)CC(F)F**

{"conformer": "1", "shape": "C1-S2-C5-O6 111°; S2-C5-O6-H17 2°; C5-C7-C8-O9 21°; C7-C8-C10-C11 -162°; C8-C10-C11-F12 71°; hydrogen bond O6-H···O3 1.86 Å", "energy_above_the_lowest_ev": 0.000}
{"conformer": "2", "shape": "C1-S2-C5-O6 108°; S2-C5-O6-H17 5°; C5-C7-C8-O9 28°; C7-C8-C10-C11 79°; C8-C10-C11-F12 -69°; hydrogen bond O6-H···O4 1.89 Å", "energy_above_the_lowest_ev": 0.041}
{"conformer": "3", "shape": "C1-S2-C5-O6 105°; S2-C5-O6-H17 7°; C5-C7-C8-O9 39°; C7-C8-C10-C11 76°; C8-C10-C11-F12 -71°; hydrogen bond O6-H···O4 1.91 Å", "energy_above_the_lowest_ev": 0.044}

**C=C(C)[C@@H](CN)CB(O)O**

{"conformer": "1", "shape": "C1-C2-C4-C5 124°; C2-C4-C5-N6 -50°; C4-C5-N6-H19 -176°; C2-C4-C7-B8 63°; C4-C7-B8-O9 -27°", "energy_above_the_lowest_ev": 0.000}
{"conformer": "2", "shape": "C1-C2-C4-C5 110°; C2-C4-C5-N6 -178°; C4-C5-N6-H19 -162°; C2-C4-C7-B8 170°; C4-C7-B8-O9 135°", "energy_above_the_lowest_ev": 0.070}
{"conformer": "3", "shape": "C1-C2-C4-C5 -105°; C2-C4-C5-N6 -176°; C4-C5-N6-H19 80°; C2-C4-C7-B8 171°; C4-C7-B8-O9 -57°", "energy_above_the_lowest_ev": 0.093}
{"conformer": "4", "shape": "C1-C2-C4-C5 107°; C2-C4-C5-N6 -172°; C4-C5-N6-H19 56°; C2-C4-C7-B8 58°; C4-C7-B8-O9 -14°", "energy_above_the_lowest_ev": 0.122}